**Proton affinities of CSC(C)CS (computed, isolated molecules, 298.15 K, ±1.8 kJ/mol)**

ion formed: atom, proton affinity (kJ/mol)
C[SH+]C(C)CS: S, 859